**Computed interaction energies of O=C(O)NCO and C=O, H···O (gas phase, molecules kept rigid in the shapes that they have in contact, zero with the same shapes far apart, machine-learned potential, ±0.4 kJ/mol)**

distance (Å): energy (kJ/mol)
1.36: -10
1.56: -40
1.76: -47
1.96: -43
2.16: -37
2.46: -28
2.76: -20
3.26: -12
3.76: -8
4.76: -3
5.76: -2
7.76: -1